Heart of single atoms of H, Na and O, Na9H5O6, computed:

Start (Å):
O (0.00, 1.96, 0.02); Na (0.82, 3.65, 0.02); O (2.45, 4.47, 0.02); O (4.28, 4.55, 0.01); H (5.80, 3.11, -0.17); Na (6.19, 1.50, -0.01); H (5.61, -0.31, 0.01); Na (4.41, -1.75, -0.11); O (3.02, -3.00, 0.09); H (1.62, -4.33, 0.04); Na (0.36, -5.75, 0.04); Na (-1.81, -4.32, -0.04); O (-3.03, -3.03, -0.02); H (-4.52, -1.73, -0.06); Na (-5.46, -0.30, -0.05); O (-6.24, 1.56, 0.06); H (-5.67, 3.22, 0.04); Na (-4.21, 4.41, -0.05); Na (-2.43, 4.51, 0.02); Na (-0.79, 3.62, -0.03)

Relaxed: Na9H5O6
Energy released: 3378 kJ/mol, ±2%

Heated to 2200 K, 1.5 ps at each temperature: Na7H4O5 and Na2HO

Spider of single atoms of Cl, Na and O, Na9Cl15O14:

Start (Å):
O 1.63 1.94 -0.03
Cl -0.55 2.36 -0.03
Na -2.02 0.91 0.01
O -2.10 -1.01 0.14
Cl -0.62 -2.28 0.08
Cl 1.64 -2.02 0.04
O 4.28 1.86 1.13
Cl 6.27 2.67 1.97
Na 7.68 3.33 0.08
Cl 9.19 3.84 -1.74
Cl 1.74 4.54 1.17
Na 2.61 6.32 2.01
O 3.04 7.83 0.10
Cl 3.68 9.17 -1.73
O -1.89 4.31 1.12
Cl -2.72 6.33 1.91
O -3.23 7.64 0.13
O -3.89 9.17 -1.54
O -4.45 1.80 1.10
Na -6.37 2.52 2.04
Cl -7.75 3.17 0.04
Na -9.33 3.72 -1.66
Na -4.42 -1.80 1.11
Cl -6.28 -2.61 1.96
Na -7.76 -3.30 0.20
O -9.24 -3.94 -1.78
Cl -1.81 -4.43 1.02
O -2.51 -6.40 1.98
Cl -3.16 -7.72 0.21
O -3.74 -9.46 -1.75
Cl 1.82 -4.35 1.23
Cl 2.56 -6.35 2.02
Na 3.35 -7.76 0.18
Na 3.84 -9.22 -1.70
O 4.32 -1.80 1.21
O 6.25 -2.59 1.93
O 7.81 -3.09 0.17
Cl 9.14 -3.69 -1.66

Relaxed: Na9Cl15O13 and O
Energy released: 3915 kJ/mol, ±2%

Relaxed positions (Å):
O (0.27, 2.33, -1.29); Cl (1.01, 3.49, -1.84); Na (-1.68, 1.55, -0.11); O (-1.31, -0.63, -0.58); Cl (-0.17, -1.79, -0.86); Cl (3.29, -1.60, -0.64); O (-0.17, 0.38, 1.20); Cl (-0.17, -0.74, 2.35); Na (1.99, 0.85, 0.08); Cl (3.59, 1.99, -1.70); Cl (1.80, 2.50, 2.16); Na (2.69, 4.80, 1.69); O (4.35, 5.66, 0.26); Cl (4.45, 4.23, -0.43); O (-1.31, 3.87, 0.93); Cl (-0.66, 4.33, 2.16); O (0.31, 5.42, 2.02); O (1.27, 4.59, -0.90); O (-3.80, 0.99, 0.24); Na (-5.99, 0.68, 0.33); Cl (-8.29, 0.92, -0.87); Na (-9.81, 0.11, -2.76); Na (-3.33, -1.28, 0.18); Cl (-5.85, -1.97, 0.40); Na (-8.03, -1.88, -0.99); O (-9.51, -2.01, -2.61); Cl (-1.57, -3.72, 0.67); O (-2.55, -4.72, 1.66); Cl (-3.50, -5.76, 0.72); O (-5.07, -7.54, -0.77); Cl (3.47, -1.34, 1.73); Cl (3.74, -1.09, 3.91); Na (5.85, -2.35, 2.84); Na (5.06, -3.46, -0.57); O (6.18, 0.49, 0.70); O (6.73, -0.23, 1.50); O (6.11, -3.83, 1.30); Cl (7.63, -3.66, 0.58)

Heated to 2200 K, 1.5 ps at each temperature: Na9Cl9O7, ClO2, 2 ClO, Cl2, O2 (oxygen) and 2 other small pieces

Tree of single atoms of C, H, N and O, C3H3N3O3:

Start (Å):
C 0.15 0.09 0.09
N 0.03 1.17 0.08
O 0.07 2.31 0.06
H 0.04 3.53 0.06
C -0.08 4.69 0.00
N 0.01 5.91 -0.05
O -2.48 2.51 0.03
H -1.14 2.01 -0.06
C 1.28 2.07 0.02
N 2.45 2.40 0.03
O -1.70 4.55 0.06
H 1.78 4.71 0.07

Relaxed: CH3NO2 and C2N2O
Energy released: 19.1 eV, ±2%

Heated to 2200 K, 1.5 ps at each temperature: CH2NO, CNO, CN and HO